**Geometry, computed (gas phase, Å, at the energy minimum)**

**COc1ccc([C@H]2CC[C@H](C#N)CC2)cc1, C14H17NO**

Rotational constants (GHz): 2.324, 0.186, 0.185

33
COc1ccc([C@H]2CC[C@H](C#N)CC2)cc1
C -2.96 0.59 4.78
O -3.27 0.23 3.45
C -2.24 0.20 2.56
C -2.58 -0.14 1.25
C -1.60 -0.19 0.27
C -0.26 0.08 0.57
C 0.81 0.02 -0.49
C 0.95 -1.39 -1.08
C 2.05 -1.45 -2.14
C 1.80 -0.43 -3.25
C 2.87 -0.48 -4.24
N 3.74 -0.51 -5.00
C 1.67 0.99 -2.67
C 0.56 1.03 -1.61
C 0.05 0.42 1.88
C -0.92 0.48 2.88
H -2.25 -0.12 5.22
H -3.89 0.55 5.33
H -2.55 1.59 4.83
H -3.61 -0.35 1.02
H -1.89 -0.46 -0.74
H 1.76 0.27 -0.02
H -0.01 -1.68 -1.53
H 1.15 -2.10 -0.29
H 2.11 -2.45 -2.56
H 3.01 -1.23 -1.67
H 0.87 -0.68 -3.76
H 2.62 1.27 -2.22
H 1.47 1.70 -3.47
H -0.40 0.82 -2.09
H 0.49 2.04 -1.19
H 1.08 0.64 2.14
H -0.63 0.75 3.88

**CC(=O)O[C@@H]1CCC[C@@H](Br)C1, C8H13BrO2**

Rotational constants (GHz): 1.671, 0.354, 0.325

24
CC(=O)O[C@@H]1CCC[C@@H](Br)C1
C -2.81 -0.82 1.83
C -1.73 0.20 1.66
O -1.76 1.33 2.07
O -0.69 -0.31 0.97
C 0.42 0.59 0.73
C 0.13 1.47 -0.47
C 0.02 0.64 -1.75
C 1.27 -0.20 -1.97
C 1.51 -1.10 -0.77
Br 3.12 -2.16 -1.03
C 1.64 -0.30 0.51
H -2.41 -1.70 2.33
H -3.62 -0.40 2.40
H -3.17 -1.14 0.85
H 0.55 1.20 1.63
H -0.78 2.04 -0.29
H 0.95 2.18 -0.56
H -0.14 1.30 -2.61
H -0.85 -0.01 -1.69
H 2.14 0.45 -2.10
H 1.18 -0.81 -2.87
H 0.71 -1.83 -0.68
H 2.52 0.34 0.45
H 1.78 -0.96 1.37